**Computed enthalpies of isomers of C11H17F3OS2 (isolated molecules, 298.15 K, ±1.1 kJ/mol)**

isomer: ΔH relative to the lowest isomer listed (kJ/mol)
CS[C@H]1[C@H](S)[C@H]2CCCC[C@@H]2[C@@H]1OC(F)(F)F: 0
CS[C@H]1[C@@H](S)[C@H]2CCCC[C@H]2[C@@H]1OC(F)(F)F: 10
CS[C@H]1[C@H](S)[C@H]2CCCC[C@H]2[C@H]1OC(F)(F)F: 19
CS[C@H]1[C@@H](S)[C@H]2CCCC[C@H]2[C@H]1OC(F)(F)F: 29